**Bond strengths of CCNS(=O)(=O)CBr (calculated, gas phase, 298.15 K, from a machine-learned potential, ±1.9 kJ/mol)**

bond	radicals formed	bond dissociation enthalpy (kJ/mol)
C-H	[CH2]CNS(=O)(=O)CBr + hydrogen atom, [H]	430.8
N-H	CC[N]S(=O)(=O)CBr + hydrogen atom, [H]	425.9
C-H	CCNS(=O)(=O)[CH]Br + hydrogen atom, [H]	413.6
C-H	C[CH]NS(=O)(=O)CBr + hydrogen atom, [H]	394.8
C-N	ethyl radical, [CH2]C + [NH]S(=O)(=O)CBr	380.6
C-C	methyl radical, [CH3] + [CH2]NS(=O)(=O)CBr	359.7
N-S	CC[NH] + O=[S](=O)CBr	323.9
C-S	CCN[S](=O)=O + [CH2]Br	291.9
C-Br	[CH2]S(=O)(=O)NCC + bromine atom, [Br]	289.4